## Conformers (computed, isolated molecules, atoms numbered as in the SMILES, hydrogens last, from a machine-learned potential, ±0.004 eV)

### O[C@@H](COC(F)(F)F)[C@@H](O)Cc1ccccc1

conformer,shape,relative energy (eV)
1,H18-O1-C2-C3 -92°; O1-C2-C3-O4 73°; C2-C3-O4-C5 -178°; C3-O4-C5-F6 -180°; O1-C2-C9-O10 -45°; hydrogen bond O1-H···O10 2.13 Å; hydrogen bond O10-H···O4 2.09 Å,0.000
2,H18-O1-C2-C3 -82°; O1-C2-C3-O4 -179°; C2-C3-O4-C5 100°; C3-O4-C5-F6 -176°; O1-C2-C9-O10 -53°; hydrogen bond O1-H···O10 2.15 Å,0.004
3,H18-O1-C2-C3 56°; O1-C2-C3-O4 -58°; C2-C3-O4-C5 179°; C3-O4-C5-F6 -60°; O1-C2-C9-O10 50°; hydrogen bond O10-H···O1 2.07 Å,0.038
4,H18-O1-C2-C3 -79°; O1-C2-C3-O4 167°; C2-C3-O4-C5 88°; C3-O4-C5-F6 -179°; O1-C2-C9-O10 -59°,0.084
5,H18-O1-C2-C3 -168°; O1-C2-C3-O4 -68°; C2-C3-O4-C5 177°; C3-O4-C5-F6 59°; O1-C2-C9-O10 53°; hydrogen bond O1-H···O10 2.12 Å,0.093

### O[C@H](COC(F)(F)F)[C@@H](O)Oc1ccccc1

conformer,shape,relative energy (eV)
1,H18-O1-C2-C3 84°; O1-C2-C3-O4 -68°; C2-C3-O4-C5 171°; C3-O4-C5-F6 178°; O1-C2-C9-O10 52°; hydrogen bond O1-H···O10 2.26 Å; hydrogen bond O10-H···O4 2.06 Å,0.000
2,H18-O1-C2-C3 68°; O1-C2-C3-O4 177°; C2-C3-O4-C5 171°; C3-O4-C5-F6 -63°; O1-C2-C9-O10 -59°,0.003
3,H18-O1-C2-C3 59°; O1-C2-C3-O4 70°; C2-C3-O4-C5 -174°; C3-O4-C5-F6 -59°; O1-C2-C9-O10 -53°; hydrogen bond O10-H···O1 2.20 Å,0.040
4,H18-O1-C2-C3 56°; O1-C2-C3-O4 -48°; C2-C3-O4-C5 -174°; C3-O4-C5-F6 -179°; O1-C2-C9-O10 -57°; hydrogen bond O10-H···O1 2.27 Å,0.078
5,H18-O1-C2-C3 -50°; O1-C2-C3-O4 58°; C2-C3-O4-C5 -179°; C3-O4-C5-F6 -60°; O1-C2-C9-O10 54°; hydrogen bond O10-H···O1 2.16 Å,0.080

### O[C@@H](COC(F)(F)F)[C@@H](O)c1ccc(F)cc1

conformer,shape,relative energy (eV)
1,H18-O1-C2-C3 -50°; O1-C2-C3-O4 61°; C2-C3-O4-C5 179°; C3-O4-C5-F6 -62°; O1-C2-C9-O10 54°; hydrogen bond O10-H···O1 2.19 Å,0.000
2,H18-O1-C2-C3 59°; O1-C2-C3-O4 -60°; C2-C3-O4-C5 172°; C3-O4-C5-F6 58°; O1-C2-C9-O10 56°; hydrogen bond O10-H···O1 2.16 Å,0.013
3,H18-O1-C2-C3 58°; O1-C2-C3-O4 -59°; C2-C3-O4-C5 -179°; C3-O4-C5-F6 -59°; O1-C2-C9-O10 57°; hydrogen bond O10-H···O1 2.18 Å,0.013
4,H18-O1-C2-C3 67°; O1-C2-C3-O4 -53°; C2-C3-O4-C5 -69°; C3-O4-C5-F6 78°; O1-C2-C9-O10 57°; hydrogen bond O10-H···O1 2.18 Å,0.076
5,H18-O1-C2-C3 -93°; O1-C2-C3-O4 73°; C2-C3-O4-C5 -173°; C3-O4-C5-F6 -59°; O1-C2-C9-O10 -45°; hydrogen bond O1-H···O10 2.13 Å; hydrogen bond O10-H···O4 2.07 Å,0.081

### O[C@H](COC(F)(F)F)[C@@H](O)c1ccc(F)cc1

conformer,shape,relative energy (eV)
1,H18-O1-C2-C3 -49°; O1-C2-C3-O4 58°; C2-C3-O4-C5 -172°; C3-O4-C5-F6 -58°; O1-C2-C9-O10 57°; hydrogen bond O10-H···O1 2.22 Å,0.000
2,H18-O1-C2-C3 -48°; O1-C2-C3-O4 53°; C2-C3-O4-C5 105°; C3-O4-C5-F6 -176°; O1-C2-C9-O10 57°; hydrogen bond O10-H···O1 2.22 Å,0.028
3,H18-O1-C2-C3 173°; O1-C2-C3-O4 179°; C2-C3-O4-C5 177°; C3-O4-C5-F6 -61°; O1-C2-C9-O10 -54°; hydrogen bond O1-H···O10 2.19 Å,0.042
4,H18-O1-C2-C3 93°; O1-C2-C3-O4 -72°; C2-C3-O4-C5 176°; C3-O4-C5-F6 58°; O1-C2-C9-O10 49°; hydrogen bond O1-H···O10 2.17 Å; hydrogen bond O10-H···O4 2.02 Å,0.058
5,H18-O1-C2-C3 -55°; O1-C2-C3-O4 59°; C2-C3-O4-C5 176°; C3-O4-C5-F6 58°; O1-C2-C9-O10 173°,0.077

### O[C@@H](COc1ccccc1)[C@@H](O)C(F)F

conformer,shape,relative energy (eV)
1,H16-O1-C2-C3 -43°; O1-C2-C3-O4 58°; C2-C3-O4-C5 -179°; C3-O4-C5-C6 180°; O1-C2-C11-O12 51°; hydrogen bond O12-H···O1 2.14 Å,0.000
2,H16-O1-C2-C3 42°; O1-C2-C3-O4 -53°; C2-C3-O4-C5 -81°; C3-O4-C5-C6 -2°; O1-C2-C11-O12 -52°; hydrogen bond O12-H···O1 2.15 Å,0.022
3,H16-O1-C2-C3 51°; O1-C2-C3-O4 -64°; C2-C3-O4-C5 178°; C3-O4-C5-C6 -180°; O1-C2-C11-O12 178°,0.035
4,H16-O1-C2-C3 -102°; O1-C2-C3-O4 74°; C2-C3-O4-C5 -177°; C3-O4-C5-C6 -1°; O1-C2-C11-O12 -41°; hydrogen bond O1-H···O12 2.13 Å,0.055

### O[C@H](C(F)F)[C@@H](O)COc1ccccc1

conformer,shape,relative energy (eV)
1,H16-O1-C2-C3 74°; O1-C2-C3-F4 -60°; O1-C2-C6-O7 -57°; C2-C6-O7-H20 48°; C2-C6-C8-O9 -55°,0.000
2,H16-O1-C2-C3 70°; O1-C2-C3-F4 -176°; O1-C2-C6-O7 -49°; C2-C6-O7-H20 35°; C2-C6-C8-O9 -49°; hydrogen bond O7-H···O1 2.17 Å,0.024
3,H16-O1-C2-C3 83°; O1-C2-C3-F4 173°; O1-C2-C6-O7 58°; C2-C6-O7-H20 -177°; C2-C6-C8-O9 173°; hydrogen bond O1-H···O7 2.18 Å,0.043
4,H16-O1-C2-C3 -65°; O1-C2-C3-F4 179°; O1-C2-C6-O7 -61°; C2-C6-O7-H20 48°; C2-C6-C8-O9 69°; hydrogen bond O7-H···O1 2.25 Å,0.050
5,H16-O1-C2-C3 -56°; O1-C2-C3-F4 44°; O1-C2-C6-O7 165°; C2-C6-O7-H20 74°; C2-C6-C8-O9 -68°,0.058